## Calculated reaction enthalpies from bond strengths (isolated molecules, 298.15 K, bond dissociation enthalpies in kJ/mol, ±2 kJ/mol)

CCC(C)(C)NC(C)=O + hydrogen sulfide, S → methanethiol, CS + CC(=O)NC(C)(C)C: ΔH 17.3 kJ/mol
  broken: C-C in CCC(C)(C)NC(C)=O 379.8, S-H in hydrogen sulfide, S 380.5
  formed: C-S in methanethiol, CS 311.1, C-H in CC(=O)NC(C)(C)C 431.9

CCC(C)(C)S + hydrogen chloride, Cl → chloromethane, CCl + CC(C)(C)S: ΔH 28.4 kJ/mol
  broken: C-C in CCC(C)(C)S 368.2, Cl-H in hydrogen chloride, Cl 431.1
  formed: C-Cl in chloromethane, CCl 349.7, C-H in CC(C)(C)S 421.2